Geometry (computed, isolated molecules, Å, at the energy minimum):

16
C5H6BrF3O
H 0.51 0.06 -2.22
H -0.18 0.25 2.00
C -0.91 1.51 0.47
O 1.44 -1.64 -1.34
H 1.80 -0.69 0.52
C 1.34 -0.23 -1.58
C 1.06 -0.80 -0.26
H -1.83 -0.08 1.50
H 2.27 0.28 -1.75
Br -0.49 -2.63 1.20
C -0.35 -0.95 0.21
H -1.01 -1.08 -0.64
F -1.54 2.38 1.26
F 0.30 2.02 0.20
F -1.58 1.46 -0.69
C -0.83 0.15 1.13

Structure: FC(F)(F)C[C@H](Br)[C@@H]1CO1

17
C6H8BrClO
H 3.37 -1.10 -0.28
C 2.79 0.64 0.78
H -3.38 1.01 -0.03
C -0.92 -1.12 -0.40
H 0.30 0.60 0.09
C 2.57 -0.51 0.14
Br -0.07 -0.57 2.25
C -2.38 0.91 -0.45
H 2.01 1.22 1.25
C 0.22 -0.47 0.28
Cl -2.38 1.89 -1.96
H 3.80 0.99 0.85
C -2.05 -0.51 -0.76
O 1.37 -1.13 -0.08
H -0.78 -2.17 -0.62
H -1.67 1.38 0.23
H -2.81 -1.07 -1.29

Structure: C=CO[C@H](Br)/C=C\CCl

15
C6H6BrNO
H 0.14 0.26 -2.66
C 0.22 -0.46 -0.08
C -1.01 1.16 1.18
H -0.21 1.53 -0.78
H -1.67 0.45 3.10
H 1.65 0.85 -1.92
H 1.67 -0.59 -2.96
C 1.10 -0.04 -2.23
O 0.91 -0.93 -1.14
Br 0.73 -3.08 0.90
C -0.32 0.81 0.02
C 0.02 -1.33 1.00
H -1.44 2.14 1.29
N -0.63 -1.01 2.09
C -1.15 0.23 2.19

Structure: COc1cccnc1Br